Calculated effects of one substituent (isolated molecules, 298.15 K, ±2 kJ/mol)

**Bond dissociation enthalpy**

substituent,molecule,product,bond dissociation enthalpy (kJ/mol)
methylsulfinyl,CS(=O)CCCc1ccc(N)cc1,CS(=O)C[CH]Cc1ccc(N)cc1 + [H],406.0
carbamoyl,NC(=O)CCCc1ccc(N)cc1,NC(=O)C[CH]Cc1ccc(N)cc1 + [H],412.3
H,CCCc1ccc(N)cc1,C[CH]Cc1ccc(N)cc1 + [H],414.2
methoxymethyl,COCCCCc1ccc(N)cc1,COCC[CH]Cc1ccc(N)cc1 + [H],414.5
formyl,Nc1ccc(CCCC=O)cc1,Nc1ccc(C[CH]CC=O)cc1 + [H],414.5
nitro,Nc1ccc(CCC[N+](=O)[O-])cc1,Nc1ccc(C[CH]C[N+](=O)[O-])cc1 + [H],415.9
amino,NCCCc1ccc(N)cc1,NC[CH]Cc1ccc(N)cc1 + [H],416.0
trifluoromethyl,Nc1ccc(CCCC(F)(F)F)cc1,Nc1ccc(C[CH]CC(F)(F)F)cc1 + [H],416.6

substituent,molecule,product,bond dissociation enthalpy (kJ/mol)
isopropyl,CC(C)CC(C)CCc1ccccc1,CC(C)CC(C)[CH]Cc1ccccc1 + [H],409.1
hydroxy,CC(CO)CCc1ccccc1,CC([CH]Cc1ccccc1)CO + [H],410.2
acetoxy,CC(=O)OCC(C)CCc1ccccc1,CC(=O)OCC(C)[CH]Cc1ccccc1 + [H],411.1
methylsulfonyl,CC(CCc1ccccc1)CS(C)(=O)=O,CC([CH]Cc1ccccc1)CS(C)(=O)=O + [H],411.2
methyl,CCC(C)CCc1ccccc1,CCC(C)[CH]Cc1ccccc1 + [H],412.1
cyclopropyl,CC(CCc1ccccc1)CC1CC1,CC([CH]Cc1ccccc1)CC1CC1 + [H],412.7
methylthio,CSCC(C)CCc1ccccc1,CSCC(C)[CH]Cc1ccccc1 + [H],412.7
acetyl,CC(=O)CC(C)CCc1ccccc1,CC(=O)CC(C)[CH]Cc1ccccc1 + [H],412.9
bromo,CC(CBr)CCc1ccccc1,CC([CH]Cc1ccccc1)CBr + [H],413.4
methoxycarbonyl,COC(=O)CC(C)CCc1ccccc1,COC(=O)CC(C)[CH]Cc1ccccc1 + [H],414.0
fluoro,CC(CF)CCc1ccccc1,CC([CH]Cc1ccccc1)CF + [H],414.2
carboxy,CC(CCc1ccccc1)CC(=O)O,CC([CH]Cc1ccccc1)CC(=O)O + [H],414.3
vinyl,C=CCC(C)CCc1ccccc1,C=CCC(C)[CH]Cc1ccccc1 + [H],414.6
chloro,CC(CCl)CCc1ccccc1,CC([CH]Cc1ccccc1)CCl + [H],415.0
acetamido,CC(=O)NCC(C)CCc1ccccc1,CC(=O)NCC(C)[CH]Cc1ccccc1 + [H],415.1
dimethylamino,CC(CCc1ccccc1)CN(C)C,CC([CH]Cc1ccccc1)CN(C)C + [H],415.5
aminomethyl,CC(CCN)CCc1ccccc1,CC([CH]Cc1ccccc1)CCN + [H],416.0
cyano,CC(CC#N)CCc1ccccc1,CC([CH]Cc1ccccc1)CC#N + [H],416.1
nitro,CC(CCc1ccccc1)C[N+](=O)[O-],CC([CH]Cc1ccccc1)C[N+](=O)[O-] + [H],416.1
H,CC(C)CCc1ccccc1,CC(C)[CH]Cc1ccccc1 + [H],417.2

**Deprotonation enthalpy**

substituent,molecule,product,deprotonation enthalpy (kJ/mol)
methylsulfonyl,CS(=O)(=O)CC(=O)CBr,CS(=O)(=O)CC(=O)[CH-]Br,1423.6
nitro,O=C(CBr)C[N+](=O)[O-],O=C([CH-]Br)C[N+](=O)[O-],1429.2
cyano,N#CCC(=O)CBr,N#CCC(=O)[CH-]Br,1439.9
hydroxy,O=C(CO)CBr,O=C([CH-]Br)CO,1449.7
acetyl,CC(=O)CC(=O)CBr,CC(=O)CC(=O)[CH-]Br,1450.7
trifluoromethyl,O=C(CBr)CC(F)(F)F,O=C([CH-]Br)CC(F)(F)F,1452.4
hydroxymethyl,O=C(CBr)CCO,O=C([CH-]Br)CCO,1452.4
formyl,O=CCC(=O)CBr,O=CCC(=O)[CH-]Br,1455.4
methoxycarbonyl,COC(=O)CC(=O)CBr,COC(=O)CC(=O)[CH-]Br,1467.0
methylthio,CSCC(=O)CBr,CSCC(=O)[CH-]Br,1470.8
acetoxy,CC(=O)OCC(=O)CBr,CC(=O)OCC(=O)[CH-]Br,1475.3
tert-butyl,CC(C)(C)CC(=O)CBr,CC(C)(C)CC(=O)[CH-]Br,1476.6
benzyl,O=C(CBr)CCc1ccccc1,O=C([CH-]Br)CCc1ccccc1,1478.3
phenyl,O=C(CBr)Cc1ccccc1,O=C([CH-]Br)Cc1ccccc1,1478.8
dimethylamino,CN(C)CC(=O)CBr,CN(C)CC(=O)[CH-]Br,1479.9
aminomethyl,NCCC(=O)CBr,NCCC(=O)[CH-]Br,1480.5
vinyl,C=CCC(=O)CBr,C=CCC(=O)[CH-]Br,1483.4
cyclopropyl,O=C(CBr)CC1CC1,O=C([CH-]Br)CC1CC1,1483.4
methyl,CCC(=O)CBr,CCC(=O)[CH-]Br,1496.6
H,CC(=O)CBr,CC(=O)[CH-]Br,1497.1